Conformers, calculated (isolated molecules, atoms numbered as in the SMILES, hydrogens last, ±0.4 kJ/mol):

**CS[C@](C)(F)Nc1cc(/C=N\O)c(F)cc1Cl**

conformer,shape,relative energy (kJ/mol)
1,C1-S2-C3-C4 -77°; S2-C3-N6-C7 42°; C3-N6-C7-C8 33°; C8-C9-C10-N11 -5°; C10-N11-O12-H27 -179°,0.0
2,C1-S2-C3-C4 170°; S2-C3-N6-C7 -170°; C3-N6-C7-C8 -35°; C8-C9-C10-N11 22°; C10-N11-O12-H27 178°,0.4
3,C1-S2-C3-C4 72°; S2-C3-N6-C7 66°; C3-N6-C7-C8 1°; C8-C9-C10-N11 -3°; C10-N11-O12-H27 -180°,2.3
4,C1-S2-C3-C4 -173°; S2-C3-N6-C7 -76°; C3-N6-C7-C8 28°; C8-C9-C10-N11 -15°; C10-N11-O12-H27 -179°,3.9
5,C1-S2-C3-C4 71°; S2-C3-N6-C7 -176°; C3-N6-C7-C8 -78°; C8-C9-C10-N11 -12°; C10-N11-O12-H27 -179°,8.7

**CCNCO**

conformer,shape,relative energy (kJ/mol)
1,C1-C2-N3-C4 -178°; C2-N3-C4-O5 -64°; N3-C4-O5-H14 76°,0.0
2,C1-C2-N3-C4 179°; C2-N3-C4-O5 62°; N3-C4-O5-H14 -177°,2.7
3,C1-C2-N3-C4 -178°; C2-N3-C4-O5 -173°; N3-C4-O5-H14 48°,3.7
4,C1-C2-N3-C4 72°; C2-N3-C4-O5 55°; N3-C4-O5-H14 70°,3.8
5,C1-C2-N3-C4 72°; C2-N3-C4-O5 63°; N3-C4-O5-H14 -76°,3.9

**O/N=C(\CF)c1ccc(Cl)cc1**

conformer,shape,relative energy (kJ/mol)
1,H13-O1-N2-C3 179°; N2-C3-C4-F5 -147°; N2-C3-C6-C7 27°,0.0
2,H13-O1-N2-C3 179°; N2-C3-C4-F5 -161°; N2-C3-C6-C7 32°,0.0
3,H13-O1-N2-C3 -21°; N2-C3-C4-F5 52°; N2-C3-C6-C7 -26°,24.9